**Tautomers (calculated, isolated molecules, 298.15 K, ±2 kJ/mol)**

| tautomer A | tautomer B | ΔH (A to B) (kJ/mol) | ΔG (A to B) (kJ/mol) |
| --- | --- | --- | --- |
| NNC1(F)CCNC1C=NO | NNC1(F)CCNC1CN=O | 68 | 68 |
| CC(=O)OCOC(=O)C(N)S | C=C(O)OCOC(=O)C(N)S | 110 | 113 |
| CC(=O)OCOC(=O)C(N)S | C=C(O)OCOC(O)=C(N)S | 203 | 206 |
| CC(=O)OCOC(=O)C(N)S | CC(=O)OCOC(O)C(N)=S | 20 | 24 |
| CC(=O)OCOC(=O)C(N)S | CC(=O)OCOC(O)=C(N)S | 87 | 88 |
| CC(=O)CC(O)C[N+](=O)[O-] | C=C(O)CC(O)C[N+](=O)[O-] | 48 | 53 |
| CC(=O)CC(O)C[N+](=O)[O-] | CC(O)=CC(O)C=[N+]([O-])O | 91 | 95 |
| CC(=O)CC(O)C[N+](=O)[O-] | CC(=O)CC(O)C=[N+]([O-])O | 50 | 51 |
| CC(=O)CC(O)C[N+](=O)[O-] | C=C(O)CC(O)C=[N+]([O-])O | 92 | 98 |
| C=CCC(CC=C)=NO | C=CCC(CC=C)N=O | 75 | 72 |
| CC(C)(C)CC(C=O)CO | CC(C)(C)CC(=CO)CO | 26 | 27 |
| O=CC1CCN(C(F)(F)F)C(=O)C1 | O=CC1C=C(O)N(C(F)(F)F)CC1 | 75 | 76 |
| O=CC1CCN(C(F)(F)F)C(=O)C1 | O=C1CC(=CO)CCN1C(F)(F)F | 28 | 29 |
| O=CC1CCN(C(F)(F)F)C(=O)C1 | OC=C1C=C(O)N(C(F)(F)F)CC1 | 90 | 91 |
| CS(=O)(=O)C1CC([N+](=O)[O-])OC1=O | CS(=O)(=O)C1C=C([NH+]([O-])O)OC1=O | 173 | 171 |
| CS(=O)(=O)C1CC([N+](=O)[O-])OC1=O | CS(=O)(=O)C1=C(O)OC([N+](=O)[O-])C1 | 61 | 62 |
| CS(=O)(=O)C1CC([N+](=O)[O-])OC1=O | CS(=O)(=O)c1cc([NH+]([O-])O)oc1O | 180 | 179 |
| CS(=O)(=O)C1CC([N+](=O)[O-])OC1=O | CS(=O)(=O)C1=C(O)OC(=[N+]([O-])O)C1 | 126 | 126 |
| Oc1ccc2c(O)c[nH]c2c1 | O=C1CC=C2C(=O)CN=C2C1 | 61 | 61 |
| Oc1ccc2c(O)c[nH]c2c1 | O=C1C=CC2=C(O)CNC2=C1 | 53 | 55 |
| Oc1ccc2c(O)c[nH]c2c1 | O=C1C=C2NCC(=O)C2=CC1 | 45 | 42 |
| Oc1ccc2c(O)c[nH]c2c1 | O=C1C=CC2=C(C1)NCC2=O | 31 | 30 |
| CS(=O)(=O)C1COC1=O | CS(=O)(=O)C1=C(O)OC1 | 103 | 103 |
| Sc1c[nH]c2ccccc12 | S=C1CNc2ccccc21 | 37 | 39 |
| C#Cc1nc(C(N)=O)cs1 | C#Cc1nc(C(=N)O)cs1 | 54 | 56 |
| O=CCC1CNC(OC(F)(F)F)N1 | OC=CC1CNC(OC(F)(F)F)N1 | 25 | 26 |